Isomers of C11H18N2O2S (computed, isolated molecules, 298.15 K, ±0.03 eV)

isomer: relative enthalpy (eV)
CN(C)CS(=O)(=O)NCCc1ccccc1: 1.303
CCc1cccc(S(=O)(=O)NCN(C)C)c1: 1.226
OCC[C@@H]1CCC[C@H](COc2ncsn2)C1: 0.764
CC(C)c1cccc(S(=O)(=O)NCCN)c1: 0.725
CC(C)(C)c1cccc(S(=O)(=O)NCN)c1: 0.703
N#C[C@@H]1CC[C@@H]2CC[C@@H](S(N)(=O)=O)C[C@H]2C1: 0.000